A distorted molecule, computed positions (Å) and forces (eV/Å, ±0.009). Atoms in the order of the SMILES, hydrogens last

CC(C)/C=C(\C1CC1)S(C)(=O)=O:

Energy above the relaxed shape: 1.972 eV

{"atoms": ["C", "C", "C", "C", "C", "C", "C", "C", "S", "C", "O", "O", "H", "H", "H", "H", "H", "H", "H", "H", "H", "H", "H", "H", "H", "H", "H", "H"],
 "positions": [[1.518, -1.547, -2.146], [0.815, -1.545, -0.789], [1.38, -2.646, 0.109], [1.002, -0.213, -0.131], [-0.166, 0.771, 0.361], [-1.435, 0.384, 0.124], [-2.089, -0.836, 0.722], [-2.384, 0.518, 1.289], [0.55, 2.116, 1.048], [-0.23, 3.352, 0.054], [-0.026, 2.191, 2.361], [1.97, 2.256, 0.895], [1.124, -0.769, -2.798], [1.384, -2.508, -2.64], [2.588, -1.375, -2.023], [-0.249, -1.722, -0.942], [1.275, -3.618, -0.372], [2.441, -2.476, 0.3], [0.867, -2.678, 1.069], [2.028, 0.11, 0.022], [-1.832, 0.698, -0.835], [-1.457, -1.489, 1.304], [-2.851, -1.33, 0.14], [-3.351, 0.953, 1.086], [-1.951, 0.772, 2.243], [0.162, 3.291, -0.957], [-1.305, 3.199, 0.079], [0.027, 4.306, 0.508]],
 "forces": [[0.051, 0.074, -0.045], [-0.255, 0.275, 0.229], [0.026, -0.023, 0.048], [-3.978, 3.413, 1.579], [11.048, -6.135, -2.918], [-5.089, 0.018, -0.308], [0.242, 0.058, 0.24], [-0.903, -0.169, -0.062], [-0.886, 2.132, 0.749], [0.342, 0.437, 0.153], [0.205, 0.337, 0.54], [-0.344, -0.544, -0.159], [-0.004, 0.0, 0.003], [-0.004, -0.019, 0.017], [-0.012, -0.003, 0.001], [-0.026, -0.024, -0.01], [-0.006, -0.002, -0.009], [-0.01, 0.001, -0.004], [0.004, 0.003, -0.011], [-0.153, 0.137, 0.088], [-0.239, -0.039, -0.045], [0.02, -0.03, 0.024], [0.037, 0.051, -0.076], [-0.053, -0.075, 0.087], [0.07, 0.033, -0.071], [-0.013, 0.01, 0.0], [-0.012, -0.037, 0.034], [-0.058, 0.115, -0.073]]}

Bond to hydrogen, length, relaxed length, force on H away from its neighbour:
C1–H13 1.089 1.089 0.000
C1–H14 1.089 1.089 0.010
C1–H15 1.091 1.091 -0.012
C2–H16 1.089 1.089 0.031
C3–H17 1.090 1.090 0.006
C3–H18 1.091 1.091 -0.010
C3–H19 1.089 1.089 -0.012
C4–H20 1.086 1.086 -0.091
C6–H21 1.084 1.084 0.116
C7–H22 1.079 1.079 0.043
C7–H23 1.079 1.079 -0.008
C8–H24 1.080 1.080 0.001
C8–H25 1.078 1.078 -0.027
C10–H26 1.086 1.086 -0.005
C10–H27 1.086 1.086 0.018
C10–H28 1.087 1.087 0.057